Calculated geometry and vibrations of NC(=O)[C@@H]1CNC[C@H]2NCC[C@@H]21, C8H15N3O (isolated molecules, Å, at the energy minimum)

27
C8H15N3O
N -1.5240 1.8271 1.2217
C -0.2431 2.0079 0.8191
O 0.5692 2.6518 1.4621
C 0.1463 1.3612 -0.5047
C -1.0085 1.1333 -1.4890
N -1.9074 0.0709 -1.0224
C -1.2321 -1.2279 -0.9133
C -0.1402 -1.0704 0.1232
N 0.7493 -2.2109 0.2802
C 1.9804 -1.6936 0.9295
C 1.9679 -0.1661 0.6932
C 0.8357 0.0094 -0.3117
H -2.1085 1.1697 0.7238
H -1.7828 2.1834 2.1237
H 0.8532 2.0592 -0.9545
H -1.5934 2.0450 -1.6073
H -0.5655 0.8862 -2.4636
H -2.6905 -0.0028 -1.6568
H -1.9669 -1.9770 -0.6177
H -0.7725 -1.5480 -1.8579
H -0.6084 -0.7652 1.0709
H 0.3283 -2.9411 0.8366
H 1.9985 -1.9132 1.9991
H 2.8516 -2.1666 0.4789
H 2.9209 0.2049 0.3225
H 1.7410 0.3719 1.6123
H 1.2016 -0.2992 -1.2979

Frequencies (harmonic, cm-1): 40, 63, 124, 148, 208, 273, 328, 354, 357, 381, 416, 476, 503, 535, 574, 618, 667, 744, 791, 806, 811, 844, 871, 917, 923, 942, 973, 1008, 1024, 1048, 1088, 1112, 1120, 1147, 1154, 1160, 1179, 1207, 1231, 1250, 1265, 1282, 1297, 1305, 1328, 1344, 1356, 1371, 1383, 1397, 1422, 1433, 1449, 1481, 1503, 1509, 1513, 1538, 1621, 1748, 2956, 2968, 2980, 3009, 3030, 3075, 3076, 3079, 3081, 3088, 3126, 3489, 3540, 3547, 3692
Zero-point energy: 632 kJ/mol
Entropy at 298.15 K (vibrations below 60 cm^-1 counted as 60): 424.3 J/(mol K)
Rotational constants (GHz): 1.279, 0.929, 0.655